**Calculated binding of pairs of molecules (gas phase, best geometry found, against the relaxed molecules far apart, machine-learned potential, ±0.004 eV)**

pair: interaction energy (eV)
C#C with O=c1cccc[nH]1: -0.246